Calculated acidities (isolated molecules, 298.15 K, ±2 kJ/mol)

**Fc1nc(-c2ccccc2)c[nH]1**

| ion formed | atom | deprotonation enthalpy (kJ/mol) |
| --- | --- | --- |
| Fc1nc(-c2ccccc2)c[n-]1 | N | 1392.3 |

**Fc1nc(Br)c[nH]1**

| ion formed | atom | deprotonation enthalpy (kJ/mol) |
| --- | --- | --- |
| Fc1nc(Br)c[n-]1 | N | 1379.7 |

**Fc1nc(C(F)(F)F)c[nH]1**

| ion formed | atom | deprotonation enthalpy (kJ/mol) |
| --- | --- | --- |
| Fc1nc(C(F)(F)F)c[n-]1 | N | 1363.7 |

**Fc1nc(Cl)c[nH]1**

| ion formed | atom | deprotonation enthalpy (kJ/mol) |
| --- | --- | --- |
| Fc1nc(Cl)c[n-]1 | N | 1383.9 |